Bond dissociation enthalpy by substituent (calculated, isolated molecules, 298.15 K, ±0.02 eV)

substituent	molecule	product	bond dissociation enthalpy (eV)
amino	CC(=O)OC(C)CCN	CC(=O)OC(C)C[CH]N + [H]	3.989
methylthio	CSCCC(C)OC(C)=O	CS[CH]CC(C)OC(C)=O + [H]	4.019
cyano	CC(=O)OC(C)CCC#N	CC(=O)OC(C)C[CH]C#N + [H]	4.041
hydroxymethyl	CC(=O)OC(C)CCCO	CC(=O)OC(C)C[CH]CO + [H]	4.245
chloro	CC(=O)OC(C)CCCl	CC(=O)OC(C)C[CH]Cl + [H]	4.245

substituent	molecule	product	bond dissociation enthalpy (eV)
methoxy	C#CC(C)CCOC	C#CC([CH2])CCOC + [H]	4.449
ethyl	C#CC(C)CCCC	C#CC([CH2])CCCC + [H]	4.451
chloro	C#CC(C)CCCl	C#CC([CH2])CCCl + [H]	4.454
methylsulfonyl	C#CC(C)CCS(C)(=O)=O	C#CC([CH2])CCS(C)(=O)=O + [H]	4.462
acetyl	C#CC(C)CCC(C)=O	C#CC([CH2])CCC(C)=O + [H]	4.488

substituent	molecule	product	bond dissociation enthalpy (eV)
4-pyridyl	COS(=O)(=O)OCc1ccncc1	COS(=O)(=O)O[CH]c1ccncc1 + [H]	3.825
methylthio	COS(=O)(=O)OCSC	COS(=O)(=O)O[CH]SC + [H]	4.129
methyl	CCOS(=O)(=O)OC	C[CH]OS(=O)(=O)OC + [H]	4.292
isopropyl	COS(=O)(=O)OCC(C)C	COS(=O)(=O)O[CH]C(C)C + [H]	4.362
hydroxy	COS(=O)(=O)OCO	COS(=O)(=O)O[CH]O + [H]	4.439